Calculated reaction energies (isolated molecules, 298.15 K, machine-learned potential, ±0.6 kcal/mol)

| reaction | type | reaction enthalpy (kcal/mol) | Gibbs energy of reaction (kcal/mol) |
| --- | --- | --- | --- |
| COC(=O)CC=CC1CC1 + C=CC=C -> COC(=O)CC1CC=CCC1C1CC1 | Diels-Alder reaction with 1,3-butadiene | -39.6 | -24.2 |
| COC(=O)CC=CC1CC1 + BrBr -> COC(=O)CC(Br)C(Br)C1CC1 | addition of bromine to the C=C bond | -29.3 | -17.1 |
| COC(=O)CC=CC=O + CO -> COC(=O)CC=CC(O)OC | addition of methanol to the carbonyl group | -8.1 | 4.8 |
| COC(=O)CC=CC=O + O -> CO + O=CC=CCC(=O)O | hydrolysis of the C(=O)-O bond | 5.2 | 3.8 |
| COC(=O)CC=CCN + O -> COC(=O)CCC(O)CN | addition of water to the C=C bond | -13.0 | -0.4 |
| COC(=O)CC=CCN + C -> CC=CCC(=O)OC + CN | exchange of groups with methane | 4.2 | 2.0 |
| COC(=O)CC=CCO + Cl -> COC(=O)CCC(Cl)CO | addition of hydrogen chloride to the C=C bond | -19.4 | -8.5 |
| COC(=O)CC=CCO + ClCl -> O=C(CC=CCO)OCCl + Cl | chlorination of a saturated carbon | -26.2 | -26.1 |
| COC(=O)CC=CCc1ccccc1 + O -> COC(=O)CCC(O)Cc1ccccc1 | addition of water to the C=C bond | -12.7 | -1.3 |
| COC(=O)CC=CCc1ccccc1 + Br -> COC(=O)CCC(Br)Cc1ccccc1 | addition of hydrogen bromide to the C=C bond | -19.3 | -7.8 |
| COC(=O)CC=CF + O -> COC(=O)CC(O)CF | addition of water to the C=C bond | -12.9 | -1.0 |
| COC(=O)CC=CF + O -> CO + O=C(O)CC=CF | hydrolysis of the C(=O)-O bond | 4.9 | 3.7 |
| COC(=O)CC=CN + Cl -> COC(=O)CC(Cl)CN | addition of hydrogen chloride to the C=C bond | -9.4 | 0.9 |
| COC(=O)CC=CN + Br -> COC(=O)CCC(N)Br | addition of hydrogen bromide to the C=C bond | -17.2 | -6.3 |
| COC(=O)CC=CNC(C)=O + BrBr -> COC(=O)CC(Br)C(Br)NC(C)=O | addition of bromine to the C=C bond | -23.5 | -12.3 |
| COC(=O)CC=CNC(C)=O + Br -> COC(=O)CCC(Br)NC(C)=O | addition of hydrogen bromide to the C=C bond | -15.3 | -4.3 |
| COC(=O)CC=CO + C -> CCC=CO + COC=O | exchange of groups with methane | 10.9 | 8.5 |
| COC(=O)CC=CO + O -> COC(=O)CC(O)CO | addition of water to the C=C bond | -10.0 | 1.5 |
| COC(=O)CC=CO[N+](=O)[O-] + O -> COC(=O)CCC(O)O[N+](=O)[O-] | addition of water to the C=C bond | -20.6 | -8.0 |
| COC(=O)CC=CO[N+](=O)[O-] + BrBr -> COC(=O)CC(Br)C(Br)O[N+](=O)[O-] | addition of bromine to the C=C bond | -26.1 | -13.6 |
| COC(=O)CC=CS + Br -> COC(=O)CC(Br)CS | addition of hydrogen bromide to the C=C bond | -17.2 | -6.5 |
| COC(=O)CC=CS + [H][H] -> COC(=O)CCCS | hydrogenation of the C=C bond | -28.9 | -20.6 |
| COC(=O)CC=CSC + O -> COC(=O)CCC(O)SC | addition of water to the C=C bond | -12.7 | -0.1 |
| COC(=O)CC=CSC + Cl -> COC(=O)CC(Cl)CSC | addition of hydrogen chloride to the C=C bond | -14.9 | -3.6 |